Conformers (computed, gas phase, atoms numbered as in the SMILES, hydrogens last, ±0.1 kcal/mol)

**CSC#CCC(=O)O**

| conformer | shape | relative energy (kcal/mol) |
| --- | --- | --- |
| 1 | C4-C5-C6-O7 0°; C5-C6-O8-H14 -180° | 0.00 |
| 2 | C4-C5-C6-O7 -141°; C5-C6-O8-H14 178° | 0.64 |
| 3 | C4-C5-C6-O7 179°; C5-C6-O8-H14 0° | 1.05 |
| 4 | C4-C5-C6-O7 0°; C5-C6-O8-H14 0° | 5.39 |

14
CSC#CCC(=O)O conformer 1, 0.00 kcal/mol
C 1.366 -0.494 -2.848
S 0.964 -2.019 -1.962
C 0.203 -1.359 -0.613
C -0.342 -0.891 0.360
C -0.992 -0.328 1.533
C -0.620 1.118 1.777
O 0.128 1.788 1.123
O -1.264 1.579 2.870
H 1.889 -0.799 -3.751
H 0.457 0.038 -3.110
H 2.011 0.132 -2.239
H -0.729 -0.888 2.431
H -2.079 -0.376 1.451
H -0.992 2.498 2.978

14
CSC#CCC(=O)O conformer 2, 0.64 kcal/mol
C 3.032 -0.236 0.288
S 2.141 -1.761 0.674
C 0.579 -1.281 0.268
C -0.551 -0.955 -0.018
C -1.915 -0.559 -0.345
C -2.219 0.896 -0.063
O -3.258 1.295 0.388
O -1.211 1.710 -0.422
H 4.076 -0.428 0.525
H 2.658 0.579 0.899
H 2.932 0.001 -0.767
H -2.116 -0.721 -1.407
H -2.636 -1.149 0.217
H -1.513 2.608 -0.239

14
CSC#CCC(=O)O conformer 3, 1.05 kcal/mol
C 1.681 0.658 2.575
S 2.311 -0.264 1.152
C 1.070 0.011 0.050
C 0.209 0.201 -0.783
C -0.873 0.331 -1.749
C -1.885 -0.816 -1.744
O -2.833 -0.818 -2.474
O -1.653 -1.816 -0.882
H 2.411 0.517 3.367
H 1.599 1.713 2.333
H 0.721 0.259 2.887
H -0.478 0.396 -2.763
H -1.436 1.248 -1.578
H -0.844 -1.620 -0.390

14
CSC#CCC(=O)O conformer 4, 5.39 kcal/mol
C 2.895 0.410 -1.259
S 2.439 -1.322 -1.005
C 0.902 -1.099 -0.353
C -0.200 -0.927 0.114
C -1.522 -0.694 0.672
C -1.858 0.787 0.782
O -1.147 1.686 0.454
O -3.084 1.034 1.303
H 3.888 0.399 -1.701
H 2.917 0.934 -0.309
H 2.192 0.884 -1.937
H -1.602 -1.132 1.670
H -2.290 -1.167 0.054
H -3.530 0.209 1.514

**CSC#CCC(C)=O**

| conformer | shape | relative energy (kcal/mol) |
| --- | --- | --- |
| 1 | C4-C5-C6-C7 -41° | 0.00 |
| 2 | C4-C5-C6-C7 52° | 0.09 |
| 3 | C4-C5-C6-C7 -33° | 0.10 |
| 4 | C4-C5-C6-C7 180° | 1.09 |

16
CSC#CCC(C)=O conformer 1, 0.00 kcal/mol
C 0.948 -3.099 -1.341
S 1.809 -1.539 -1.648
C 1.182 -0.607 -0.394
C 0.758 0.100 0.493
C 0.200 0.961 1.530
C -1.127 1.617 1.149
C -1.258 2.137 -0.255
O -2.006 1.721 1.971
H 1.283 -3.784 -2.116
H -0.126 -2.958 -1.415
H 1.216 -3.490 -0.364
H 0.046 0.414 2.458
H 0.907 1.769 1.742
H -1.268 1.299 -0.951
H -2.173 2.712 -0.348
H -0.393 2.749 -0.513

16
CSC#CCC(C)=O conformer 2, 0.09 kcal/mol
C 0.148 2.883 2.026
S -1.134 2.588 0.785
C -0.403 1.357 -0.101
C 0.094 0.477 -0.768
C 0.683 -0.617 -1.532
C 0.525 -1.979 -0.856
C -0.864 -2.374 -0.435
O 1.485 -2.698 -0.707
H -0.232 3.674 2.668
H 1.066 3.208 1.547
H 0.319 1.985 2.611
H 0.196 -0.671 -2.510
H 1.746 -0.452 -1.698
H -1.284 -1.618 0.227
H -0.838 -3.341 0.055
H -1.507 -2.421 -1.315

16
CSC#CCC(C)=O conformer 3, 0.10 kcal/mol
C 0.945 3.351 0.519
S 2.022 1.912 0.722
C 0.869 0.688 0.792
C 0.082 -0.232 0.850
C -0.847 -1.354 0.884
C -0.726 -2.325 -0.291
C -0.333 -1.757 -1.625
O -0.974 -3.495 -0.124
H 1.604 4.215 0.478
H 0.275 3.441 1.369
H 0.383 3.274 -0.406
H -0.744 -1.931 1.801
H -1.871 -0.970 0.862
H -0.943 -0.885 -1.860
H -0.442 -2.519 -2.390
H 0.700 -1.413 -1.581

16
CSC#CCC(C)=O conformer 4, 1.09 kcal/mol
C 2.998 2.057 0.312
S 3.470 0.328 0.066
C 1.934 -0.354 -0.036
C 0.823 -0.828 -0.109
C -0.527 -1.359 -0.196
C -1.608 -0.292 -0.045
C -3.022 -0.805 -0.138
O -1.351 0.873 0.134
H 3.927 2.616 0.396
H 2.420 2.158 1.225
H 2.426 2.411 -0.539
H -0.689 -1.860 -1.154
H -0.702 -2.117 0.572
H -3.183 -1.281 -1.105
H -3.720 0.016 -0.011
H -3.197 -1.562 0.627

**CSC#CCCC(C)=O**

| conformer | shape | relative energy (kcal/mol) |
| --- | --- | --- |
| 1 | C4-C5-C6-C7 -178°; C5-C6-C7-C8 179° | 0.00 |
| 2 | C4-C5-C6-C7 -178°; C5-C6-C7-C8 -174° | 0.04 |
| 3 | C4-C5-C6-C7 -180°; C5-C6-C7-C8 -180° | 0.05 |
| 4 | C4-C5-C6-C7 -68°; C5-C6-C7-C8 159° | 0.14 |
| 5 | C4-C5-C6-C7 64°; C5-C6-C7-C8 -128° | 0.42 |

19
CSC#CCCC(C)=O conformer 1, 0.00 kcal/mol
C -1.273 -4.451 -0.722
S -2.276 -2.986 -1.063
C -1.354 -1.814 -0.278
C -0.722 -0.947 0.285
C 0.041 0.117 0.932
C 0.244 1.311 0.007
C 1.064 2.409 0.647
C 1.327 3.626 -0.201
O 1.490 2.309 1.777
H -1.201 -4.614 0.349
H -0.285 -4.340 -1.158
H -1.789 -5.287 -1.189
H -0.460 0.441 1.844
H 1.012 -0.270 1.243
H -0.718 1.732 -0.296
H 0.738 1.005 -0.918
H 0.385 4.064 -0.532
H 1.895 4.355 0.368
H 1.881 3.340 -1.095

19
CSC#CCCC(C)=O conformer 2, 0.04 kcal/mol
C -2.394 -2.702 -3.041
S -1.007 -1.598 -3.395
C -0.881 -0.807 -1.913
C -0.772 -0.210 -0.864
C -0.603 0.499 0.402
C 0.869 0.710 0.735
C 1.071 1.391 2.069
C 2.486 1.775 2.416
O 0.143 1.623 2.813
H -3.282 -2.124 -2.803
H -2.143 -3.371 -2.224
H -2.562 -3.277 -3.949
H -1.111 1.463 0.368
H -1.077 -0.066 1.204
H 1.364 1.299 -0.040
H 1.397 -0.247 0.761
H 2.769 2.647 1.824
H 2.555 2.022 3.471
H 3.180 0.974 2.166

19
CSC#CCCC(C)=O conformer 3, 0.05 kcal/mol
C 3.893 -2.683 -0.656
S 2.212 -2.868 -1.293
C 1.487 -1.517 -0.593
C 0.941 -0.554 -0.100
C 0.243 0.594 0.474
C -1.221 0.612 0.049
C -1.977 1.789 0.624
C -3.435 1.889 0.258
O -1.437 2.602 1.341
H 4.463 -3.519 -1.056
H 4.324 -1.748 -1.000
H 3.891 -2.726 0.428
H 0.721 1.522 0.162
H 0.303 0.567 1.561
H -1.306 0.644 -1.040
H -1.724 -0.308 0.358
H -3.962 0.993 0.588
H -3.544 1.945 -0.825
H -3.873 2.767 0.721

19
CSC#CCCC(C)=O conformer 4, 0.14 kcal/mol
C 1.529 -1.102 3.318
S -0.153 -0.446 3.416
C -0.185 0.461 1.998
C -0.213 1.117 0.980
C -0.273 1.848 -0.283
C -0.901 1.012 -1.394
C -0.028 -0.156 -1.809
C -0.725 -1.296 -2.501
O 1.165 -0.161 -1.601
H 2.250 -0.291 3.350
H 1.652 -1.682 2.409
H 1.657 -1.743 4.187
H -0.844 2.766 -0.144
H 0.738 2.130 -0.575
H -1.054 1.624 -2.288
H -1.883 0.644 -1.095
H -1.403 -0.923 -3.269
H 0.003 -1.974 -2.933
H -1.332 -1.829 -1.767

**CSC#CCCCl**

| conformer | shape | relative energy (kcal/mol) |
| --- | --- | --- |
| 1 | C4-C5-C6-Cl7 180° | 0.00 |
| 2 | C4-C5-C6-Cl7 65° | 0.30 |

14
CSC#CCCCl conformer 1, 0.00 kcal/mol
C 1.539 -0.483 -3.007
S 2.262 -0.313 -1.359
C 0.858 -0.106 -0.450
C -0.134 0.048 0.228
C -1.298 0.231 1.093
C -0.851 0.369 2.541
Cl -2.266 0.595 3.602
H 0.888 -1.351 -3.046
H 0.994 0.417 -3.273
H 2.376 -0.621 -3.689
H -1.974 -0.619 1.005
H -1.853 1.123 0.802
H -0.207 1.233 2.673
H -0.334 -0.523 2.879

14
CSC#CCCCl conformer 2, 0.30 kcal/mol
C -0.929 -2.107 -2.058
S -2.115 -0.807 -1.641
C -1.135 0.170 -0.681
C -0.441 0.885 0.007
C 0.397 1.711 0.870
C 1.107 0.906 1.946
Cl 2.282 -0.229 1.232
H -0.085 -1.689 -2.597
H -1.464 -2.809 -2.694
H -0.593 -2.610 -1.156
H -0.230 2.456 1.366
H 1.136 2.252 0.277
H 0.403 0.312 2.520
H 1.667 1.559 2.609